Bond dissociation enthalpies, computed (isolated molecules, 298.15 K, machine-learned potential, ±2 kJ/mol)

CC(=O)Oc1nc(C(C)=O)c[nH]1

| bond | radicals formed | bond dissociation enthalpy (kJ/mol) |
| --- | --- | --- |
| C-O | C[C]=O (acetyl radical) + CC(=O)c1c[nH]c([O])n1 | 276.7 |
| C-C | CC(=O)Oc1nc([C]=O)c[nH]1 + [CH3] (methyl radical) | 367.1 |
| N-H | CC(=O)OC1=NC(C(C)=O)=C[N]1 + [H] (hydrogen atom) | 397.9 |
| C-H | [CH2]C(=O)c1c[nH]c(OC(C)=O)n1 + [H] (hydrogen atom) | 400.8 |
| C-C | [CH3] (methyl radical) + CC(=O)c1c[nH]c(O[C]=O)n1 | 405.8 |
| C-H | [CH2]C(=O)Oc1nc(C(C)=O)c[nH]1 + [H] (hydrogen atom) | 410.5 |
| C-C | CC(=O)Oc1n[c]c[nH]1 + C[C]=O (acetyl radical) | 443.8 |
| C-O | CC([O])=O + CC(=O)c1c[nH][c]n1 | 444.6 |
| C-H | CC(=O)Oc1nc(C(C)=O)[c][nH]1 + [H] (hydrogen atom) | 509.9 |

CC(=O)Oc1nc(C)c[nH]1

| bond | radicals formed | bond dissociation enthalpy (kJ/mol) |
| --- | --- | --- |
| C-O | C[C]=O (acetyl radical) + Cc1c[nH]c([O])n1 | 265.8 |
| C-H | [CH2]c1c[nH]c(OC(C)=O)n1 + [H] (hydrogen atom) | 379.2 |
| N-H | CC(=O)OC1=NC(C)=C[N]1 + [H] (hydrogen atom) | 382.6 |
| C-C | [CH3] (methyl radical) + Cc1c[nH]c(O[C]=O)n1 | 402.1 |
| C-H | [CH2]C(=O)Oc1nc(C)c[nH]1 + [H] (hydrogen atom) | 410.1 |
| C-O | CC([O])=O + Cc1c[nH][c]n1 | 443.5 |
| C-C | CC(=O)Oc1n[c]c[nH]1 + [CH3] (methyl radical) | 461.4 |
| C-H | CC(=O)Oc1nc(C)[c][nH]1 + [H] (hydrogen atom) | 504.1 |

CC(=O)Oc1nc(CN)c[nH]1

| bond | radicals formed | bond dissociation enthalpy (kJ/mol) |
| --- | --- | --- |
| C-O | C[C]=O (acetyl radical) + NCc1c[nH]c([O])n1 | 265.8 |
| C-N | [CH2]c1c[nH]c(OC(C)=O)n1 + [NH2] (amino radical) | 312.4 |
| C-H | CC(=O)Oc1nc([CH]N)c[nH]1 + [H] (hydrogen atom) | 350.0 |
| N-H | CC(=O)OC1=NC(CN)=C[N]1 + [H] (hydrogen atom) | 386.0 |
| C-C | [CH3] (methyl radical) + NCc1c[nH]c(O[C]=O)n1 | 403.2 |
| C-H | [CH2]C(=O)Oc1nc(CN)c[nH]1 + [H] (hydrogen atom) | 410.2 |
| N-H | CC(=O)Oc1nc(C[NH])c[nH]1 + [H] (hydrogen atom) | 419.4 |
| C-C | CC(=O)Oc1n[c]c[nH]1 + [CH2]N | 430.0 |
| C-O | CC([O])=O + NCc1c[nH][c]n1 | 443.7 |
| C-H | CC(=O)Oc1nc(CN)[c][nH]1 + [H] (hydrogen atom) | 504.5 |

CC(=O)Oc1nc(CO)c[nH]1

| bond | radicals formed | bond dissociation enthalpy (kJ/mol) |
| --- | --- | --- |
| C-O | C[C]=O (acetyl radical) + [O]c1nc(CO)c[nH]1 | 267.6 |
| C-O | [CH2]c1c[nH]c(OC(C)=O)n1 + [OH] (hydroxyl radical) | 347.4 |
| C-H | CC(=O)Oc1nc([CH]O)c[nH]1 + [H] (hydrogen atom) | 347.8 |
| N-H | CC(=O)OC1=NC(CO)=C[N]1 + [H] (hydrogen atom) | 385.3 |
| C-C | [CH3] (methyl radical) + O=[C]Oc1nc(CO)c[nH]1 | 404.4 |
| C-H | [CH2]C(=O)Oc1nc(CO)c[nH]1 + [H] (hydrogen atom) | 410.5 |
| O-H | CC(=O)Oc1nc(C[O])c[nH]1 + [H] (hydrogen atom) | 442.1 |
| C-O | CC([O])=O + OCc1c[nH][c]n1 | 444.9 |
| C-C | CC(=O)Oc1n[c]c[nH]1 + [CH2]O | 447.1 |
| C-H | CC(=O)Oc1nc(CO)[c][nH]1 + [H] (hydrogen atom) | 506.0 |

CC(=O)Oc1nc(Cc2ccccc2)c[nH]1

| bond | radicals formed | bond dissociation enthalpy (kJ/mol) |
| --- | --- | --- |
| C-O | C[C]=O (acetyl radical) + [O]c1nc(Cc2ccccc2)c[nH]1 | 266.0 |
| C-H | CC(=O)Oc1nc([CH]c2ccccc2)c[nH]1 + [H] (hydrogen atom) | 345.4 |
| N-H | CC(=O)OC1=NC(Cc2ccccc2)=C[N]1 + [H] (hydrogen atom) | 383.8 |
| C-C | [CH2]c1c[nH]c(OC(C)=O)n1 + [c]1ccccc1 (phenyl radical) | 384.9 |
| C-C | [CH3] (methyl radical) + O=[C]Oc1nc(Cc2ccccc2)c[nH]1 | 402.1 |
| C-C | CC(=O)Oc1n[c]c[nH]1 + [CH2]c1ccccc1 (benzyl radical) | 410.7 |
| C-H | [CH2]C(=O)Oc1nc(Cc2ccccc2)c[nH]1 + [H] (hydrogen atom) | 413.2 |
| C-O | CC([O])=O + [c]1nc(Cc2ccccc2)c[nH]1 | 443.4 |
| C-H | CC(=O)Oc1nc(Cc2c[c]ccc2)c[nH]1 + [H] (hydrogen atom) | 470.7 |
| C-H | CC(=O)Oc1nc(Cc2[c]cccc2)c[nH]1 + [H] (hydrogen atom) | 471.8 |
| C-H | CC(=O)Oc1nc(Cc2cc[c]cc2)c[nH]1 + [H] (hydrogen atom) | 472.1 |
| C-H | CC(=O)Oc1nc(Cc2ccccc2)[c][nH]1 + [H] (hydrogen atom) | 506.9 |

CC(=O)Oc1nc(Cl)c[nH]1

| bond | radicals formed | bond dissociation enthalpy (kJ/mol) |
| --- | --- | --- |
| C-O | C[C]=O (acetyl radical) + [O]c1nc(Cl)c[nH]1 | 267.4 |
| N-H | CC(=O)OC1=NC(Cl)=C[N]1 + [H] (hydrogen atom) | 385.3 |
| C-C | [CH3] (methyl radical) + O=[C]Oc1nc(Cl)c[nH]1 | 406.5 |
| C-H | [CH2]C(=O)Oc1nc(Cl)c[nH]1 + [H] (hydrogen atom) | 410.4 |
| C-Cl | CC(=O)Oc1n[c]c[nH]1 + [Cl] (chlorine atom) | 419.5 |
| C-O | CC([O])=O + Clc1c[nH][c]n1 | 446.0 |
| C-H | CC(=O)Oc1nc(Cl)[c][nH]1 + [H] (hydrogen atom) | 511.4 |

CC(=O)Oc1nc(F)c[nH]1

| bond | radicals formed | bond dissociation enthalpy (kJ/mol) |
| --- | --- | --- |
| C-O | C[C]=O (acetyl radical) + [O]c1nc(F)c[nH]1 | 259.9 |
| N-H | CC(=O)OC1=NC(F)=C[N]1 + [H] (hydrogen atom) | 376.9 |
| C-C | [CH3] (methyl radical) + O=[C]Oc1nc(F)c[nH]1 | 406.7 |
| C-H | [CH2]C(=O)Oc1nc(F)c[nH]1 + [H] (hydrogen atom) | 410.3 |
| C-O | CC([O])=O + Fc1c[nH][c]n1 | 446.6 |
| C-H | CC(=O)Oc1nc(F)[c][nH]1 + [H] (hydrogen atom) | 513.2 |
| C-F | CC(=O)Oc1n[c]c[nH]1 + [F] (fluorine atom) | 542.5 |

CC(=O)Oc1nc(O)c[nH]1

| bond | radicals formed | bond dissociation enthalpy (kJ/mol) |
| --- | --- | --- |
| C-O | C[C]=O (acetyl radical) + [O]c1nc(O)c[nH]1 | 243.2 |
| O-H | CC(=O)Oc1nc([O])c[nH]1 + [H] (hydrogen atom) | 338.7 |
| N-H | CC(=O)OC1=NC(O)=C[N]1 + [H] (hydrogen atom) | 356.2 |
| C-C | [CH3] (methyl radical) + O=[C]Oc1nc(O)c[nH]1 | 404.5 |
| C-H | [CH2]C(=O)Oc1nc(O)c[nH]1 + [H] (hydrogen atom) | 409.8 |
| C-O | CC([O])=O + Oc1c[nH][c]n1 | 445.7 |
| C-O | CC(=O)Oc1n[c]c[nH]1 + [OH] (hydroxyl radical) | 490.9 |
| C-H | CC(=O)Oc1nc(O)[c][nH]1 + [H] (hydrogen atom) | 491.0 |